Isomers (computed, isolated molecules, 298.15 K)

**C11H10N2O (±0.6 kcal/mol)**

{"isomer": "C=C[C@@H](C#N)O/C=C/c1ccncc1", "enthalpy_above_the_lowest_of_these_kcal_per_mol": 25.8}
{"isomer": "C=CO[C@@H](C#N)/C=C/c1ccncc1", "enthalpy_above_the_lowest_of_these_kcal_per_mol": 25.0}
{"isomer": "N#CC/C=C\\[C@@H](C=O)c1ccncc1", "enthalpy_above_the_lowest_of_these_kcal_per_mol": 7.7}
{"isomer": "N#Cc1ccc(/C=C/[C@@H](N)C=O)cc1", "enthalpy_above_the_lowest_of_these_kcal_per_mol": 0.0}

**C11H12O3 (±0.2 kcal/mol)**

{"isomer": "O=C1OC[C@@H](c2ccco2)[C@H]1C1CC1", "enthalpy_above_the_lowest_of_these_kcal_per_mol": 1.5}
{"isomer": "O=C1OC[C@@H](c2ccco2)[C@@H]1C1CC1", "enthalpy_above_the_lowest_of_these_kcal_per_mol": 0.0}

**C11H20F2N4O3S (±0.3 kcal/mol)**

{"isomer": "CC[C@@]1(/C(=N/O)S(=O)(=O)CC(F)F)CNC[C@H](N)[C@H]2N[C@@H]21", "enthalpy_above_the_lowest_of_these_kcal_per_mol": 12.6}
{"isomer": "CC[C@@]1(/C(=N/O)S(=O)(=O)CC(F)F)CNC[C@@H](N)[C@H]2N[C@@H]21", "enthalpy_above_the_lowest_of_these_kcal_per_mol": 10.0}
{"isomer": "CC[C@@]1(/C(=N/O)S(=O)(=O)CC(F)F)CNC[C@@H](N)[C@H]2N[C@H]21", "enthalpy_above_the_lowest_of_these_kcal_per_mol": 3.7}
{"isomer": "CC[C@@]1(/C(=N/O)S(=O)(=O)CC(F)F)CNC[C@@H](N)[C@@H]2N[C@@H]21", "enthalpy_above_the_lowest_of_these_kcal_per_mol": 0.0}

**C4H3F5O (±0.5 kcal/mol)**

{"isomer": "FC(F)[C@@H]1O[C@H]1C(F)(F)F", "enthalpy_above_the_lowest_of_these_kcal_per_mol": 13.4}
{"isomer": "FC(F)/C=C/OC(F)(F)F", "enthalpy_above_the_lowest_of_these_kcal_per_mol": 0.0}

**C17H32N2O3S (±0.3 kcal/mol)**

{"isomer": "CC(C)(C)[C@@]12CCO[C@H]1[C@@H]([C@@H](NC1CCCC1)S(N)(=O)=O)CC2", "enthalpy_above_the_lowest_of_these_kcal_per_mol": 27.4}
{"isomer": "CC(C)(C)[C@@]12CCO[C@@H]1[C@H]([C@H](NC1CCCC1)S(N)(=O)=O)CC2", "enthalpy_above_the_lowest_of_these_kcal_per_mol": 0.9}
{"isomer": "CC(C)(C)[C@@]12CCO[C@@H]1[C@@H]([C@H](NC1CCCC1)S(N)(=O)=O)CC2", "enthalpy_above_the_lowest_of_these_kcal_per_mol": 0.2}
{"isomer": "CC(C)(C)[C@@]12CCO[C@@H]1[C@H]([C@@H](NC1CCCC1)S(N)(=O)=O)CC2", "enthalpy_above_the_lowest_of_these_kcal_per_mol": 0.0}

**C13H17N (±0.2 kcal/mol)**

{"isomer": "C=CC/C=C\\N(C)Cc1ccccc1", "enthalpy_above_the_lowest_of_these_kcal_per_mol": 3.4}
{"isomer": "C=CC/C=C/N(C)Cc1ccccc1", "enthalpy_above_the_lowest_of_these_kcal_per_mol": 0.0}

**C11H12F2N2O3 (±0.8 kcal/mol)**

{"isomer": "CO/C(CC(F)F)=N/Cc1ccc([N+](=O)[O-])cc1", "enthalpy_above_the_lowest_of_these_kcal_per_mol": 102.9}
{"isomer": "CN(Cc1ccc([N+](=O)[O-])cc1)C(=O)CC(F)F", "enthalpy_above_the_lowest_of_these_kcal_per_mol": 85.5}
{"isomer": "COC(=O)c1ccc(C(F)F)c(N)c1NC(C)=O", "enthalpy_above_the_lowest_of_these_kcal_per_mol": 6.9}
{"isomer": "Cc1ccc(C(F)F)c(C(=O)OCNC(N)=O)c1", "enthalpy_above_the_lowest_of_these_kcal_per_mol": 0.0}

**C19H29N3O (±0.3 kcal/mol)**

{"isomer": "C#C[C@@H]1C[C@@H]2C[C@@H]3CNCC[C@]3(/C=N\\O)[C@@]2(N)C[C@H](C=C)[C@H]1C", "enthalpy_above_the_lowest_of_these_kcal_per_mol": 9.3}
{"isomer": "C#C[C@@H]1C[C@@H]2C[C@@H]3CNCC[C@@]3(/C=N\\O)[C@]2(N)C[C@@H](C=C)[C@H]1C", "enthalpy_above_the_lowest_of_these_kcal_per_mol": 8.9}
{"isomer": "C#C[C@@H]1C[C@@H]2C[C@H]3CNCC[C@@]3(/C=N/O)[C@@]2(N)C[C@@H](C=C)[C@H]1C", "enthalpy_above_the_lowest_of_these_kcal_per_mol": 4.9}
{"isomer": "C#C[C@@H]1C[C@@H]2C[C@@H]3CNCC[C@]3(/C=N/O)[C@]2(N)C[C@H](C=C)[C@H]1C", "enthalpy_above_the_lowest_of_these_kcal_per_mol": 0.0}